Enthalpies of homolysis (calculated, isolated molecules, 298.15 K, ±2 kJ/mol)

COc1ccc2c(Cl)c[nH]c2c1:

bond: radicals formed | enthalpy of homolysis (kJ/mol)
C-H: COc1ccc2c(Cl)[c][nH]c2c1 + [H] (hydrogen atom) | 506.0
C-H: COc1c[c]c2c(Cl)c[nH]c2c1 + [H] (hydrogen atom) | 477.6
C-H: COc1[c]c2[nH]cc(Cl)c2cc1 + [H] (hydrogen atom) | 477.1
C-H: COc1[c]cc2c(Cl)c[nH]c2c1 + [H] (hydrogen atom) | 474.7
C-Cl: COc1ccc2[c]c[nH]c2c1 + [Cl] (chlorine atom) | 427.3
C-O: C[O] (methoxy radical) + Clc1c[nH]c2c[c]ccc12 | 424.9
C-H: [CH2]Oc1ccc2c(Cl)c[nH]c2c1 + [H] (hydrogen atom) | 407.4
N-H: COc1ccc2c(c1)[N]C=C2Cl + [H] (hydrogen atom) | 362.5
C-O: [CH3] (methyl radical) + [O]c1ccc2c(Cl)c[nH]c2c1 | 254.4

COc1ccc2c(F)c[nH]c2c1:

C-F: COc1ccc2[c]c[nH]c2c1 + [F] (fluorine atom) | 533.9
C-H: COc1ccc2c(F)[c][nH]c2c1 + [H] (hydrogen atom) | 498.3
C-H: COc1[c]c2[nH]cc(F)c2cc1 + [H] (hydrogen atom) | 477.3
C-H: COc1c[c]c2c(F)c[nH]c2c1 + [H] (hydrogen atom) | 476.9
C-H: COc1[c]cc2c(F)c[nH]c2c1 + [H] (hydrogen atom) | 475.2
C-O: C[O] (methoxy radical) + Fc1c[nH]c2c[c]ccc12 | 424.9
C-H: [CH2]Oc1ccc2c(F)c[nH]c2c1 + [H] (hydrogen atom) | 407.3
N-H: COc1ccc2c(c1)[N]C=C2F + [H] (hydrogen atom) | 359.8
C-O: [CH3] (methyl radical) + [O]c1ccc2c(F)c[nH]c2c1 | 252.7

COc1ccc2c(N(C)C)c[nH]c2c1:

C-H: COc1[c]c2[nH]cc(N(C)C)c2cc1 + [H] (hydrogen atom) | 475.8
C-H: COc1[c]cc2c(N(C)C)c[nH]c2c1 + [H] (hydrogen atom) | 474.1
C-H: COc1c[c]c2c(N(C)C)c[nH]c2c1 + [H] (hydrogen atom) | 470.1
C-H: COc1ccc2c(N(C)C)[c][nH]c2c1 + [H] (hydrogen atom) | 457.5
C-O: C[O] (methoxy radical) + CN(C)c1c[nH]c2c[c]ccc12 | 423.9
C-N: COc1ccc2[c]c[nH]c2c1 + C[N]C | 416.5
C-H: [CH2]Oc1ccc2c(N(C)C)c[nH]c2c1 + [H] (hydrogen atom) | 406.1
C-H: [CH2]N(C)c1c[nH]c2cc(OC)ccc12 + [H] (hydrogen atom) | 384.3
N-H: COc1ccc2c(c1)[N]C=C2N(C)C + [H] (hydrogen atom) | 331.9
C-N: C[N]c1c[nH]c2cc(OC)ccc12 + [CH3] (methyl radical) | 269.3
C-O: [CH3] (methyl radical) + CN(C)c1c[nH]c2cc([O])ccc12 | 249.2